Relaxed molecules, calculated positions (Å). Atoms in no particular order

19
C6H10OS2
C -0.453 -0.054 0.648
C -1.117 -1.163 -0.053
H 1.004 1.412 -1.427
H 0.005 -1.216 2.499
H -3.173 -1.817 -2.831
H 0.037 0.610 2.691
C -2.118 -0.990 -0.921
H -0.767 -2.169 0.162
H 2.584 0.559 -1.411
C 0.105 -0.246 2.036
H 1.575 -1.007 0.539
O 1.055 2.475 1.160
S -2.984 -2.351 -1.620
C 2.025 1.421 -1.051
H -2.489 0.000 -1.152
H 2.530 2.341 -1.339
H -0.829 0.942 0.452
S 1.973 1.386 0.743
C 1.036 -0.131 0.873

Bonds of each atom but hydrogen, with their lengths:
C1: C2 1.470, C10 1.508, H17 1.083, C19 1.508
C2: C1 1.470, C7 1.336, H8 1.087
C7: C2 1.336, S13 1.758, H15 1.082
C10: C1 1.508, H4 1.079, H6 1.080, C19 1.494
O12: S18 1.484
S13: H5 1.337, C7 1.758
C14: H3 1.088, H9 1.089, H16 1.088, S18 1.795
S18: O12 1.484, C14 1.795, C19 1.788
C19: C1 1.508, C10 1.494, H11 1.081, S18 1.788

Double bonds: C2=C7, O12=S18

SMILES: C[S@@](=O)[C@H]1C[C@@H]1/C=C/S

Atoms in the order of the SMILES: C14, S18, O12, C19, C10, C1, C2, C7, S13

---

24
C9H13NO
H 2.751 -1.679 0.540
C -1.337 2.117 -0.658
H 0.892 3.383 0.275
H 1.883 1.960 0.603
H -2.337 -1.932 -1.790
H -1.885 1.980 0.277
C 1.688 -1.482 0.538
N 1.746 -4.381 2.413
H -0.212 -0.790 -2.204
C -1.838 -1.376 -1.010
H 0.583 1.658 -1.501
C -0.686 -0.749 -1.230
C 0.862 2.322 0.521
H 0.382 2.221 1.497
C 1.347 -3.449 1.848
C 0.833 -2.312 1.163
O 1.406 -0.360 -0.128
H -1.298 3.186 -0.864
H -2.320 -1.343 -0.041
H -0.431 -0.059 0.782
H -1.903 1.636 -1.452
C 0.033 0.069 -0.202
H -0.234 -2.177 1.160
C 0.075 1.559 -0.537

Bonds of each atom but hydrogen, with their lengths:
C2: H6 1.092, H18 1.089, H21 1.087, C24 1.523
C7: H1 1.081, C16 1.346, O17 1.335
N8: C15 1.161
C10: H5 1.080, C12 1.330, H19 1.083
C12: H9 1.084, C10 1.330, C22 1.498
C13: H3 1.090, H4 1.086, H14 1.092, C24 1.523
C15: N8 1.161, C16 1.423
C16: C7 1.346, C15 1.423, H23 1.076
O17: C7 1.335, C22 1.440
C22: C12 1.498, O17 1.440, H20 1.095, C24 1.528
C24: C2 1.523, H11 1.094, C13 1.523, C22 1.528

Double bonds: C7=C16, C10=C12
Triple bond: N8#C15

SMILES: C=C[C@@H](O/C=C/C#N)C(C)C

Atoms in the order of the SMILES: C10, C12, C22, O17, C7, C16, C15, N8, C24, C13, C2